Calculated enthalpies of isomers of C16H26N2O2S2Si (isolated molecules, 298.15 K, machine-learned potential, ±1.4 kJ/mol)

isomer	enthalpy above the lowest of these (kJ/mol)
CSc1cncc(NC[C@H]2CS[C@H]3C[C@H]([Si](C)(C)C)O[C@H]23)c1O	47
CSc1cncc(NC[C@H]2CS[C@H]3C[C@@H]([Si](C)(C)C)O[C@H]23)c1O	45
CSc1cncc(NC[C@H]2CS[C@H]3C[C@@H]([Si](C)(C)C)O[C@@H]23)c1O	1
CSc1cncc(NC[C@H]2CS[C@H]3C[C@H]([Si](C)(C)C)O[C@@H]23)c1O	0